Reaction energies (computed, gas phase, 298.15 K, ±0.03 eV)

reaction: ΔH (eV), Gibbs energy of reaction (eV)
OCCCC(=S)C(F)F -> C=CCC(=S)C(F)F + O (water): 0.444, -0.079
CC(=O)Nc1ccon1 + O (water) -> CC(=O)O (acetic acid) + Nc1ccon1: 0.078, 0.029
CSN1CCC(F)CC1 + ClCl (chlorine) -> FC1CCN(SCCl)CC1 + Cl (hydrogen chloride): -1.168, -1.142
NN1CCC(S)C1 + ClCl (chlorine) -> NN1CC(S)C(Cl)C1 + Cl (hydrogen chloride): -1.267, -1.247